## Computed enthalpies of isomers (isolated molecules, 298.15 K)

### C10H17N5O3S (±0.04 eV)

| isomer | enthalpy above the lowest of these (eV) |
| --- | --- |
| CNc1cnnc(CO[C@]2(OCO)CCN[C@H]2S)n1 | 0.765 |
| O=C(COC[C@H]1CNC[C@@H]1CCO)Nc1nnsn1 | 0.421 |
| CC(=O)N(C)[C@H]1[C@H](CO)CCN[C@@H]1Oc1nnsn1 | 0.000 |

### C11H12OS (±0.02 eV)

| isomer | enthalpy above the lowest of these (eV) |
| --- | --- |
| C[S@](=O)[C@H]1C=C1Cc1ccccc1 | 2.696 |
| Cc1ccc(CC#C[S@](C)=O)cc1 | 2.299 |
| C#CCCSCOc1ccccc1 | 1.951 |
| S[C@H]1C[C@H]1/C=C\Oc1ccccc1 | 1.509 |
| C=C(/C=C/[S@](C)=O)c1ccccc1 | 1.375 |
| C=CCC(=S)c1ccc(OC)cc1 | 1.130 |
| CC(=O)/C=C/[C@H]1C[C@H]1c1cccs1 | 1.118 |
| S=C(CC1CC1)Oc1ccccc1 | 1.052 |
| C=C(C)CC(=S)Oc1ccccc1 | 0.673 |
| C=C[C@H]1CC[C@H](c2cccs2)C1=O | 0.464 |
| CC(=O)c1cccc(/C=C/CS)c1 | 0.038 |
| CC(=O)CCC(=S)c1ccccc1 | 0.000 |

### C9H9ClN8O5S (±0.015 eV)

| isomer | enthalpy above the lowest of these (eV) |
| --- | --- |
| CN(C(=O)O)[C@H](N)[C@@]1(C#N)O[C@@H]1NS(=O)(=O)c1nnnn1C#CCl | 0.150 |
| CN(C(=O)O)[C@H](N)[C@]1(C#N)O[C@H]1NS(=O)(=O)c1nnnn1C#CCl | 0.121 |
| CN(C(=O)O)[C@H](N)[C@]1(C#N)O[C@@H]1NS(=O)(=O)c1nnnn1C#CCl | 0.097 |
| CN(C(=O)O)[C@H](N)[C@@]1(C#N)O[C@H]1NS(=O)(=O)c1nnnn1C#CCl | 0.000 |

### C7H13NO2 (±0.009 eV)

| isomer | enthalpy above the lowest of these (eV) |
| --- | --- |
| COC[C@H]1CC[C@H]1C(N)=O | 0.081 |
| COC[C@H]1CC[C@@H]1C(N)=O | 0.000 |

### C7H9FN2O2S (±0.02 eV)

| isomer | enthalpy above the lowest of these (eV) |
| --- | --- |
| CCc1c(F)ccnc1S(N)(=O)=O | 0.100 |
| Nc1cccc(S(=O)(=O)NCF)c1 | 0.000 |

### C11H18ClNO3 (±0.011 eV)

| isomer | enthalpy above the lowest of these (eV) |
| --- | --- |
| O=[N+]([O-])[C@]1(CC2CCCCCCC2)O[C@@H]1Cl | 0.030 |
| O=[N+]([O-])[C@]1(CC2CCCCCCC2)O[C@H]1Cl | 0.000 |

### C7H10BrFOS (±0.009 eV)

| isomer | enthalpy above the lowest of these (eV) |
| --- | --- |
| C=C[C@H]1[C@@H](Br)[C@]1(F)SCOC | 0.044 |
| C=C[C@H]1[C@@H](Br)[C@@]1(F)SCOC | 0.025 |
| C=C[C@H]1[C@H](Br)[C@@]1(F)SCOC | 0.023 |
| C=C[C@H]1[C@H](Br)[C@]1(F)SCOC | 0.000 |

### C12H23NO (±0.01 eV)

| isomer | enthalpy above the lowest of these (eV) |
| --- | --- |
| CC(=O)N[C@H]1CCCC[C@@H]1C(C)(C)C | 0.040 |
| CC(=O)N[C@H]1CCCC[C@H]1C(C)(C)C | 0.000 |